# Geometry (calculated, isolated molecules, Å, at the energy minimum)

## NC[C@@H](c1ccc(NN)cc1)[C@]1(C(F)F)CCN1, C12H18F2N4

Rotational constants (GHz): 0.682, 0.252, 0.223

36
C12H18F2N4
H -2.397 1.094 -2.815
C -0.530 0.330 -0.076
C 2.424 -2.109 2.167
H 0.882 -3.674 1.716
C 0.389 2.239 -1.258
C 0.431 1.341 -0.206
C 0.821 -2.195 -0.430
H 0.904 -1.457 -1.227
H 0.226 3.536 -3.430
H 0.380 -2.491 2.936
H -0.498 -0.666 3.218
N 2.053 -0.937 1.329
C -1.534 0.267 -1.036
H -1.919 1.439 1.782
C 0.986 -2.646 2.050
H 2.677 -0.771 0.549
H 0.306 0.723 2.503
H -2.324 3.036 -4.315
C -0.471 -0.667 1.061
H -1.923 1.211 3.388
C -0.554 0.056 2.404
H 1.226 1.416 0.525
N -0.671 3.126 -3.234
C -1.592 1.168 -2.097
H -1.350 -1.312 0.987
H 1.142 3.013 -1.340
C -0.627 2.166 -2.220
N -1.341 2.837 -4.439
H 2.759 -1.826 3.163
H -1.250 1.852 -4.667
H 3.159 -2.766 1.705
F 1.886 -3.041 -0.537
N -1.848 0.730 2.502
C 0.763 -1.576 0.955
F -0.294 -2.942 -0.655
H -2.291 -0.503 -0.957

## O=[N+]([O-])C/N=C\C(F)F, C3H4F2N2O2

Rotational constants (GHz): 3.188, 1.136, 1.008

13
C3H4F2N2O2
N -0.786 1.286 0.836
C 1.079 -0.172 -1.195
H 0.231 -0.260 1.790
H -0.212 -1.884 -1.588
H -1.538 -0.293 1.921
C -0.057 -1.108 -0.843
F 1.673 0.313 -0.075
N -0.811 -1.126 0.175
F 2.010 -0.895 -1.865
O -0.729 2.074 1.759
H 0.771 0.666 -1.816
C -0.701 -0.173 1.241
O -0.931 1.571 -0.340

## C=CC[C@@H]1CCC=C[C@@H]1Cl, C9H13Cl

Rotational constants (GHz): 1.749, 0.856, 0.691

23
C9H13Cl
C -0.074 0.216 -1.096
H -0.406 -2.016 0.607
C 0.462 -1.389 0.815
H 0.619 -1.397 1.897
Cl -1.342 -0.938 -1.701
H 0.711 -3.453 -0.987
C -0.504 1.601 -1.453
H -0.348 2.687 1.477
C -0.956 2.470 -0.547
C 1.642 -2.963 -0.735
C -1.004 0.651 1.177
H -1.924 0.150 0.866
H -0.445 1.878 -2.497
H 0.814 -0.074 -1.652
H 2.618 -1.469 0.351
H 1.055 0.657 0.608
C -1.113 2.148 0.909
C 1.669 -1.949 0.129
H -2.073 2.531 1.262
H 2.543 -3.324 -1.209
H -1.229 3.467 -0.869
C 0.162 0.051 0.402
H -0.878 0.465 2.244

## O=C1CC[C@@H](O)C[C@@H]1O, C6H10O3

Rotational constants (GHz): 2.516, 1.474, 1.085

19
C6H10O3
H 2.453 -0.722 0.712
H 1.286 -1.859 -1.244
C -0.625 0.867 0.878
H -2.091 -1.693 -0.554
O 1.549 1.487 1.584
H 0.914 -1.483 1.156
C 1.376 -0.687 0.570
H 1.511 -0.134 -1.515
C -0.507 -0.693 -1.112
H -0.723 -0.765 -2.182
C 0.987 -0.869 -0.902
H -0.178 2.537 1.672
C 0.857 0.628 1.077
H -1.151 0.111 1.473
C -0.975 0.661 -0.596
H -0.501 1.455 -1.177
H -2.054 0.773 -0.722
O -0.985 2.153 1.302
O -1.143 -1.766 -0.421

## O=C1CC[C@@H](O)C[C@H]1O, C6H10O3

Rotational constants (GHz): 2.698, 1.304, 0.947

19
C6H10O3
O -0.235 2.672 0.522
H 2.545 -0.848 -0.042
H -1.084 0.316 1.410
H -0.967 -0.805 -1.424
H 0.593 -2.444 -0.451
O -1.869 -1.876 0.097
C -0.068 1.437 -0.114
H 0.476 -1.641 1.109
H 0.616 2.867 0.940
C -1.131 0.433 0.326
C 1.568 -0.512 -0.382
C -0.912 -0.921 -0.333
H -0.136 1.567 -1.203
O 2.107 1.497 0.825
C 1.308 0.864 0.169
H -2.745 -1.531 -0.082
H -2.115 0.834 0.077
C 0.453 -1.477 0.030
H 1.595 -0.432 -1.473

## NC[C@H]1C=C[C@H](CC(=O)O)C=C1, C9H13NO2

Rotational constants (GHz): 2.399, 0.443, 0.422

25
C9H13NO2
H -2.149 0.627 -1.353
H 1.570 2.279 -0.077
H 1.915 -0.361 2.509
C -2.540 -1.424 -1.743
C 1.424 1.285 0.364
H -3.076 -0.204 -0.125
H 2.634 -1.029 1.223
H 2.126 0.217 -1.436
C -0.828 0.483 1.098
H -1.664 0.556 1.785
C 0.205 1.315 1.232
C 1.298 0.279 -0.738
C -2.216 -0.305 -0.792
C 0.268 -0.556 -0.879
H -1.039 -1.540 0.470
O -2.047 -2.521 -1.737
H 0.198 2.043 2.036
C -0.938 -0.550 0.015
O -3.494 -1.063 -2.626
H 3.562 1.068 0.566
N 2.717 -0.277 1.896
H 0.267 -1.281 -1.684
H -3.663 -1.840 -3.174
H 2.784 1.793 1.960
C 2.685 1.005 1.212